**Reaction energies (calculated, gas phase, 298.15 K, machine-learned potential, ±3 kJ/mol)**

{"reaction": "CNS(=O)(=O)COC + ClCl (chlorine) → CNS(=O)(=O)C(Cl)OC + Cl (hydrogen chloride)", "type": "chlorination of a saturated carbon", "heat_of_reaction_kj_per_mol": -114}
{"reaction": "CNS(=O)(=O)COC + ClCl (chlorine) → COCS(=O)(=O)NCCl + Cl (hydrogen chloride)", "type": "chlorination of a saturated carbon", "heat_of_reaction_kj_per_mol": -117}
{"reaction": "CNS(=O)(=O)CS(C)(=O)=O + ClCl (chlorine) → CS(=O)(=O)CS(=O)(=O)NCCl + Cl (hydrogen chloride)", "type": "chlorination of a saturated carbon", "heat_of_reaction_kj_per_mol": -125}
{"reaction": "CNS(=O)(=O)CS(C)(=O)=O + ClCl (chlorine) → CNS(=O)(=O)C(Cl)S(C)(=O)=O + Cl (hydrogen chloride)", "type": "chlorination of a saturated carbon", "heat_of_reaction_kj_per_mol": -84}
{"reaction": "CNS(=O)(=O)C[N+](=O)[O-] + ClCl (chlorine) → O=[N+]([O-])CS(=O)(=O)NCCl + Cl (hydrogen chloride)", "type": "chlorination of a saturated carbon", "heat_of_reaction_kj_per_mol": -124}
{"reaction": "CNS(=O)(=O)C[N+](=O)[O-] + ClCl (chlorine) → CNS(=O)(=O)C(Cl)[N+](=O)[O-] + Cl (hydrogen chloride)", "type": "chlorination of a saturated carbon", "heat_of_reaction_kj_per_mol": -89}
{"reaction": "CNS(=O)(=O)C[N+](=O)[O-] + 3 [H][H] (hydrogen) → CNS(=O)(=O)CN + 2 O (water)", "type": "reduction of the nitro group with hydrogen", "heat_of_reaction_kj_per_mol": -467}
{"reaction": "CNS(=O)(=O)Cc1ccccc1 + O[N+](=O)[O-] (nitric acid) → CNS(=O)(=O)Cc1cccc([N+](=O)[O-])c1 + O (water)", "type": "nitration of the aromatic ring with nitric acid", "heat_of_reaction_kj_per_mol": -125}
{"reaction": "CNS(=O)(=O)Cc1ccccc1 + ClCl (chlorine) → CNS(=O)(=O)Cc1cccc(Cl)c1 + Cl (hydrogen chloride)", "type": "chlorination of the aromatic ring", "heat_of_reaction_kj_per_mol": -122}
{"reaction": "CNS(=O)(=O)Cc1ccccc1 + O[N+](=O)[O-] (nitric acid) → CNS(=O)(=O)Cc1ccccc1[N+](=O)[O-] + O (water)", "type": "nitration of the aromatic ring with nitric acid", "heat_of_reaction_kj_per_mol": -119}
{"reaction": "CNS(=O)(=O)Cc1ccccc1 + ClCl (chlorine) → CNS(=O)(=O)C(Cl)c1ccccc1 + Cl (hydrogen chloride)", "type": "chlorination of a saturated carbon", "heat_of_reaction_kj_per_mol": -102}
{"reaction": "CNS(=O)(=O)Cc1ccccc1 + ClCl (chlorine) → CNS(=O)(=O)Cc1ccc(Cl)cc1 + Cl (hydrogen chloride)", "type": "chlorination of the aromatic ring", "heat_of_reaction_kj_per_mol": -122}
{"reaction": "CNS(=O)(=O)Cc1ccccc1 + C (methane) → CNS(C)(=O)=O + Cc1ccccc1 (toluene)", "type": "exchange of groups with methane", "heat_of_reaction_kj_per_mol": 17}
{"reaction": "CNS(=O)(=O)Cc1ccccc1 + ClCl (chlorine) → O=S(=O)(Cc1ccccc1)NCCl + Cl (hydrogen chloride)", "type": "chlorination of a saturated carbon", "heat_of_reaction_kj_per_mol": -129}